## Reaction enthalpies from bond strengths, calculated (isolated molecules, 298.15 K, bond dissociation enthalpies in kcal/mol, ±0.5 kcal/mol)

CS(=O)CCB(O)O + chlorine (ClCl) → CS(=O)CC(Cl)B(O)O + hydrogen chloride (Cl); broken C-H in CS(=O)CCB(O)O 94.2, Cl-Cl in chlorine (ClCl) 57.8; formed C-Cl in CS(=O)CC(Cl)B(O)O 74.6, H-Cl in hydrogen chloride (Cl) 103.0; ΔH 152.0 - 177.6 = -25.6 kcal/mol

O=CCOC(=O)NCCO + methane (C) → CCNC(=O)OCC=O + methanol (CO); broken C-C in O=CCOC(=O)NCCO 82.7, C-H in methane (C) 104.7; formed C-C in CCNC(=O)OCC=O 84.7, C-H in methanol (CO) 96.0; ΔH 187.4 - 180.7 = 6.7 kcal/mol

O=CCS(=O)(=O)O + hydrogen peroxide (OO) → formic acid (O=CO) + O=S(=O)(O)CO; broken C-C in O=CCS(=O)(=O)O 84.6, O-O in hydrogen peroxide (OO) 50.1; formed C-O in formic acid (O=CO) 109.2, C-O in O=S(=O)(O)CO 96.3; ΔH 134.7 - 205.5 = -70.8 kcal/mol